Effects of one substituent (computed, isolated molecules, 298.15 K, ±0.5 kcal/mol)

Bond dissociation enthalpy:

substituent	molecule	product	bond dissociation enthalpy (kcal/mol)
dimethylamino	CN(C)COC(=O)C(O)C#N	[CH2]N(C)C + N#CC(O)C([O])=O	92.3
cyclopropyl	N#CC(O)C(=O)OCC1CC1	N#CC(O)C([O])=O + [CH2]C1CC1	93.5
amino	N#CC(O)C(=O)OCN	N#CC(O)C([O])=O + [CH2]N	93.8
trifluoromethyl	N#CC(O)C(=O)OCC(F)(F)F	N#CC(O)C([O])=O + [CH2]C(F)(F)F	91.6
hydroxymethyl	N#CC(O)C(=O)OCCO	N#CC(O)C([O])=O + [CH2]CO	96.3
acetoxy	CC(=O)OCOC(=O)C(O)C#N	[CH2]OC(C)=O + N#CC(O)C([O])=O	94.8
carbamoyl	N#CC(O)C(=O)OCC(N)=O	N#CC(O)C([O])=O + [CH2]C(N)=O	90.9
acetyl	CC(=O)COC(=O)C(O)C#N	[CH2]C(C)=O + N#CC(O)C([O])=O	87.7
nitro	N#CC(O)C(=O)OC[N+](=O)[O-]	N#CC(O)C([O])=O + [CH2][N+](=O)[O-]	90.6
phenyl	N#CC(O)C(=O)OCc1ccccc1	N#CC(O)C([O])=O + [CH2]c1ccccc1	82.8
methylthio	CSCOC(=O)C(O)C#N	[CH2]SC + N#CC(O)C([O])=O	87.5
hydroxy	N#CC(O)C(=O)OCO	N#CC(O)C([O])=O + [CH2]O	97.9

substituent	molecule	product	bond dissociation enthalpy (kcal/mol)
formyl	NCc1cccc(C=O)c1	NCc1[c]c(C=O)ccc1 + [H]	113.4
methoxycarbonyl	COC(=O)c1cccc(CN)c1	COC(=O)c1[c]c(CN)ccc1 + [H]	113.6
bromo	NCc1cccc(Br)c1	NCc1[c]c(Br)ccc1 + [H]	113.9
difluoromethyl	NCc1cccc(C(F)F)c1	NCc1[c]c(C(F)F)ccc1 + [H]	113.0
2-furyl	NCc1cccc(-c2ccco2)c1	NCc1[c]c(-c2ccco2)ccc1 + [H]	112.6
hydroxy	NCc1cccc(O)c1	NCc1[c]c(O)ccc1 + [H]	113.6
methylthio	CSc1cccc(CN)c1	CSc1[c]c(CN)ccc1 + [H]	111.9
nitro	NCc1cccc([N+](=O)[O-])c1	NCc1[c]c([N+](=O)[O-])ccc1 + [H]	115.6
mercapto	NCc1cccc(S)c1	NCc1[c]c(S)ccc1 + [H]	113.1
dihydroxyboryl	NCc1cccc(B(O)O)c1	NCc1[c]c(B(O)O)ccc1 + [H]	110.2
H	aminomethylbenzene, NCc1ccccc1	NCc1[c]cccc1 + [H]	112.4
methylsulfonyl	CS(=O)(=O)c1cccc(CN)c1	CS(=O)(=O)c1[c]c(CN)ccc1 + [H]	114.2

Proton affinity:

substituent	molecule	product	proton affinity (kcal/mol)
cyclopropyl	c1ccc(-c2cccc(C3CC3)n2)cc1	c1ccc(-c2cccc(C3CC3)[nH+]2)cc1	232.4
phenyl	c1ccc(-c2cccc(-c3ccccc3)n2)cc1	c1ccc(-c2cccc(-c3ccccc3)[nH+]2)cc1	233.5
H	2-phenylpyridine, c1ccc(-c2ccccn2)cc1	c1ccc(-c2cccc[nH+]2)cc1	228.6
fluoro	Fc1cccc(-c2ccccc2)n1	Fc1cccc(-c2ccccc2)[nH+]1	218.2
cyano	N#Cc1cccc(-c2ccccc2)n1	N#Cc1cccc(-c2ccccc2)[nH+]1	216.2
aminomethyl	NCc1cccc(-c2ccccc2)n1	NCc1cccc(-c2ccccc2)[nH+]1	238.5
bromo	Brc1cccc(-c2ccccc2)n1	Brc1cccc(-c2ccccc2)[nH+]1	222.9
ethynyl	C#Cc1cccc(-c2ccccc2)n1	C#Cc1cccc(-c2ccccc2)[nH+]1	228.7
ethyl	CCc1cccc(-c2ccccc2)n1	CCc1cccc(-c2ccccc2)[nH+]1	232.7
methylsulfonyl	CS(=O)(=O)c1cccc(-c2ccccc2)n1	CS(=O)(=O)c1cccc(-c2ccccc2)[nH+]1	221.6
carbamoyl	NC(=O)c1cccc(-c2ccccc2)n1	NC(=O)c1cccc(-c2ccccc2)[nH+]1	226.6
mercapto	Sc1cccc(-c2ccccc2)n1	Sc1cccc(-c2ccccc2)[nH+]1	225.8